Tautomers (computed, gas phase, 298.15 K, machine-learned potential, ±0.6 kcal/mol):

tautomer A	tautomer B	ΔH (A to B) (kcal/mol)	ΔG (A to B) (kcal/mol)	B at equilibrium (%)
C=C(O)CC(CO)N=C(C)O	CC(=O)CC(CO)NC(C)=O	-24.1	-25.1	>99
C=C(O)CC(CO)NC(C)=O	CC(=O)CC(CO)NC(C)=O	-10.9	-11.5	>99
CC(O)=CC(CO)N=C(C)O	CC(=O)CC(CO)NC(C)=O	-22.1	-22.9	>99
C=C(O)NC(CO)CC(C)=O	CC(=O)CC(CO)NC(C)=O	-25.6	-26.1	>99
CCOC1(C(=N)C(O)Nc2cnnc(C(=O)OC)c2)CCCS1	CCOC1(C(N)C(=O)Nc2cnnc(C(=O)OC)c2)CCCS1	-20.9	-20.8	>99
CCOC1(C(=N)C(=O)NC2=CC(=C(O)OC)NN=C2)CCCS1	CCOC1(C(N)C(=O)Nc2cnnc(C(=O)OC)c2)CCCS1	-38.4	-37.6	>99
CCOC1(C(=N)C(O)N=c2cn[nH]c(C(=O)OC)c2)CCCS1	CCOC1(C(N)C(=O)Nc2cnnc(C(=O)OC)c2)CCCS1	-26.0	-26.3	>99
CCOC1(C(N)=C(O)Nc2cnnc(C(=O)OC)c2)CCCS1	CCOC1(C(N)C(=O)Nc2cnnc(C(=O)OC)c2)CCCS1	-22.0	-21.9	>99
OC(O)=C1CC2CCCCC2CO1	O=C(O)C1CC2CCCCC2CO1	-23.9	-23.1	>99
NC(O)=C1COC(c2ccccc2)C1	NC(=O)C1COC(c2ccccc2)C1	-23.9	-22.9	>99
N=C(O)C1COC(c2ccccc2)C1	NC(=O)C1COC(c2ccccc2)C1	-12.7	-12.4	>99
C=C(O)OC(=N)Cc1ccc(F)cc1	CC(=O)OC(=N)Cc1ccc(F)cc1	-19.1	-19.9	>99